A relaxed molecule: calculated positions (Å); atoms in the order of the SMILES, hydrogens last

O=C1N[C@@H](F)[C@H]1[C@@H]1CO1

atom x y z
O1 -0.229 0.643 -2.254
C2 0.253 -0.006 -1.372
N3 1.512 -0.519 -1.164
C4 1.194 -1.196 0.056
F5 1.870 -0.708 1.146
C6 -0.254 -0.666 -0.074
C7 -0.716 0.273 0.995
C8 -1.496 1.460 0.645
O9 -0.111 1.561 0.994
H10 2.350 -0.494 -1.721
H11 1.346 -2.273 0.049
H12 -0.990 -1.448 -0.260
H13 -0.838 -0.158 1.982
H14 -2.178 1.875 1.375
H15 -1.711 1.654 -0.398

Double bond: O1=C2